Geometry and vibrations of S[C@@H]1CCN[C@@H]2C[C@H]12, C6H11NS, computed (gas phase, Å, at the energy minimum):

19
S[C@@H]1CCN[C@@H]2C[C@H]12
H 0.7016 -1.2936 2.3318
C -0.2470 1.2541 0.2246
H 0.6821 -2.1734 0.2376
C 0.0222 -0.4838 -1.7203
H -1.0645 1.6341 0.8431
C 0.7223 0.5155 1.1382
S 0.4607 2.7722 -0.4892
H -0.2686 -0.5968 -2.7536
H -1.7345 0.7592 -1.2950
H 1.3368 2.1529 -1.2894
H 1.0894 -0.4686 -1.5435
H -0.8752 -0.5617 2.0882
N -0.1779 -1.7182 0.5069
H 1.6532 0.2982 0.6075
C -0.8451 0.3580 -0.8299
H 0.9765 1.1546 1.9844
C 0.0756 -0.7873 1.5976
H -1.6929 -1.6744 -0.9891
C -0.8146 -1.1411 -0.6500

Vibrational wavenumbers, cm⁻¹: 111, 177, 220, 269, 288, 340, 398, 475, 536, 601, 722, 731, 780, 837, 848, 892, 940, 950, 971, 1016, 1048, 1060, 1072, 1117, 1143, 1176, 1209, 1232, 1259, 1283, 1304, 1337, 1372, 1374, 1403, 1416, 1479, 1492, 1497, 1501, 2698, 3024, 3031, 3041, 3091, 3094, 3134, 3148, 3174, 3228, 3546
Zero-point energy: 103.0 kcal/mol
Entropy at 298.15 K (vibrations below 60 cm^-1 counted as 60): 360.5 J/(mol K)
Rotational constants (GHz): 3.059, 1.353, 1.052